## Conformers (calculated, gas phase, atoms numbered as in the SMILES, hydrogens last, ±0.4 kJ/mol)

### O=C1C[C@H](C2CC2)CO1

| conformer | shape | ΔE (kJ/mol) |
| --- | --- | --- |
| 1 | C3-C4-C5-C6 89° | 0.00 |
| 2 | C3-C4-C5-C6 158° | 0.64 |
| 3 | C3-C4-C5-C6 -86° | 3.65 |
| 4 | C3-C4-C5-C6 -41° | 3.98 |
| 5 | C3-C4-C5-C6 -26° | 4.27 |

### O=C1C[C@H](C2CCC2)CO1

| conformer | shape | ΔE (kJ/mol) |
| --- | --- | --- |
| 1 | C3-C4-C5-C6 176° | 0.00 |
| 2 | C3-C4-C5-C6 176° | 0.86 |
| 3 | C3-C4-C5-C6 -68° | 3.33 |
| 4 | C3-C4-C5-C6 53° | 3.90 |
| 5 | C3-C4-C5-C6 -57° | 4.63 |